Computed bond dissociation enthalpy by substituent (gas phase, 298.15 K, ±0.02 eV)

substituent: molecule | product | bond dissociation enthalpy (eV)
- acetamido: CC(=O)Nc1ccccc1C(C)=O | CC(=O)Nc1c[c]ccc1C(C)=O + [H] | 4.877
- methyl: CC(=O)c1ccccc1C | CC(=O)c1cc[c]cc1C + [H] | 4.884
- fluoro: CC(=O)c1ccccc1F | CC(=O)c1cc[c]cc1F + [H] | 4.908
- methylthio: CSc1ccccc1C(C)=O | CSc1c[c]ccc1C(C)=O + [H] | 4.868
- methoxycarbonyl: COC(=O)c1ccccc1C(C)=O | COC(=O)c1c[c]ccc1C(C)=O + [H] | 4.910
- aminomethyl: CC(=O)c1ccccc1CN | CC(=O)c1cc[c]cc1CN + [H] | 4.882
- trifluoromethyl: CC(=O)c1ccccc1C(F)(F)F | CC(=O)c1cc[c]cc1C(F)(F)F + [H] | 4.924
- cyano: CC(=O)c1ccccc1C#N | CC(=O)c1cc[c]cc1C#N + [H] | 4.926